Calculated positions (Å) and forces (eV/Å, ±0.009), one bond to hydrogen stretched or pressed. Atoms in the order of the SMILES, hydrogens last

molecule,bond,relaxed length (Å),length (Å),"force on H, away from its neighbour (eV/Å)",energy above the relaxed shape (eV)
O=C[C@@H](CCl)[C@@H]1CO1,C2–H9,1.101,1.014,3.512,0.142
CC(C)CC(=O)/C=C\c1cccs1,C4–H22,1.096,1.316,-3.767,0.508
C=C[C@@H](CF)OC/C=C/C(F)(F)F,C9–H23,1.081,1.405,-4.900,1.061
CC(=O)CC(=O)N(C)CCl,C4–H14,1.087,1.304,-4.036,0.537

O=C[C@@H](CCl)[C@@H]1CO1

15
positions, forces
O 0.463 -0.462 2.728 0.184 -0.031 0.140
C -0.330 -0.228 1.848 3.166 0.563 -0.601
C 0.061 0.299 0.483 0.072 -0.005 -0.012
C 1.564 0.446 0.383 0.016 0.018 -0.006
Cl 2.028 1.237 -1.151 0.002 0.001 0.003
C -0.506 -0.622 -0.569 -0.019 0.005 -0.011
C -1.132 -0.106 -1.780 0.001 0.019 0.007
O -1.929 -0.599 -0.696 0.021 -0.003 0.015
H -1.323 -0.386 1.977 -3.435 -0.553 0.480
H -0.426 1.272 0.364 0.005 0.007 -0.008
H 1.951 1.056 1.192 -0.006 -0.007 -0.008
H 2.060 -0.520 0.409 -0.007 0.005 0.003
H -0.075 -1.619 -0.597 0.001 -0.003 0.001
H -1.172 0.965 -1.928 0.003 -0.015 0.003
H -1.149 -0.718 -2.672 -0.005 -0.003 -0.005

CC(C)CC(=O)/C=C\c1cccs1

27
positions, forces
C 0.847 -1.753 -2.408 0.025 0.008 0.049
C -0.637 -1.509 -2.159 -0.273 0.004 0.028
C -1.481 -2.564 -2.862 -0.003 -0.010 -0.048
C -0.940 -1.504 -0.668 -3.059 0.050 0.420
C -0.391 -0.305 0.082 -0.267 -0.014 0.081
O 0.042 0.668 -0.510 0.017 -0.026 -0.041
C -0.456 -0.418 1.551 0.025 -0.008 -0.025
C -0.078 0.459 2.509 0.003 0.002 -0.016
C 0.497 1.786 2.471 0.005 0.030 -0.008
C 0.834 2.660 1.458 -0.010 -0.003 -0.012
C 1.357 3.882 1.938 0.014 0.017 0.013
C 1.420 3.936 3.306 -0.004 -0.023 -0.016
S 0.840 2.500 4.013 -0.006 0.009 0.003
H 1.067 -1.738 -3.476 -0.024 0.002 0.019
H 1.459 -0.994 -1.926 0.002 -0.001 -0.004
H 1.138 -2.732 -2.023 0.014 -0.018 0.001
H -0.895 -0.525 -2.554 0.006 -0.001 0.005
H -2.547 -2.381 -2.723 0.017 0.011 0.012
H -1.277 -2.575 -3.933 0.012 0.000 0.005
H -1.258 -3.559 -2.472 0.003 -0.003 0.008
H -0.563 -2.418 -0.198 -0.220 -0.005 0.035
H -2.239 -1.507 -0.458 3.727 0.012 -0.547
H -0.869 -1.353 1.909 -0.007 -0.009 0.004
H -0.238 0.103 3.521 0.001 -0.012 0.017
H 0.700 2.410 0.420 0.003 0.000 0.001
H 1.675 4.692 1.299 -0.002 -0.014 0.008
H 1.778 4.742 3.923 0.000 0.003 0.006

C=C[C@@H](CF)OC/C=C/C(F)(F)F

23
positions, forces
C 1.262 2.649 -1.291 0.004 0.029 -0.015
C 0.875 2.350 -0.053 0.001 0.003 0.020
C 0.738 0.947 0.455 -0.022 -0.015 0.008
C 1.686 0.696 1.603 0.023 0.082 -0.064
F 1.660 -0.644 1.950 0.047 -0.036 0.070
O -0.572 0.718 0.961 0.013 0.076 -0.010
C -1.531 0.504 -0.049 -0.037 0.047 0.040
C -1.575 -0.912 -0.539 0.254 0.034 0.300
C -0.879 -1.903 0.005 2.573 0.612 3.308
C -0.959 -3.302 -0.498 0.210 -0.099 0.257
F -1.799 -3.443 -1.529 -0.014 0.037 -0.013
F 0.241 -3.743 -0.906 -0.025 0.013 -0.023
F -1.369 -4.142 0.463 -0.013 0.019 -0.039
H 1.500 1.871 -2.004 0.003 -0.011 -0.010
H 1.356 3.673 -1.623 -0.004 -0.016 0.007
H 0.626 3.135 0.652 0.000 0.006 0.004
H 0.966 0.236 -0.346 -0.007 -0.008 -0.004
H 2.705 0.950 1.315 -0.026 -0.013 0.012
H 1.385 1.276 2.475 -0.005 -0.003 0.013
H -1.366 1.181 -0.894 0.013 -0.001 0.001
H -2.500 0.762 0.382 0.025 -0.004 -0.010
H -2.231 -1.108 -1.377 -0.017 -0.054 -0.035
H -0.019 -1.706 1.099 -2.996 -0.695 -3.815

CC(=O)CC(=O)N(C)CCl

20
positions, forces
C 0.974 -0.035 -2.733 0.003 -0.024 -0.031
C -0.218 0.296 -1.884 0.160 0.117 -0.085
O -1.327 -0.138 -2.105 -0.006 0.033 0.059
C 0.044 1.204 -0.690 2.307 2.446 -0.851
C 0.690 0.396 0.427 0.173 0.175 -0.088
O 1.897 0.392 0.569 0.034 -0.065 0.057
N -0.142 -0.366 1.210 -0.022 0.030 -0.046
C 0.410 -1.019 2.386 -0.016 -0.013 0.040
C -1.554 -0.285 1.132 -0.016 -0.017 0.006
Cl -2.233 1.053 2.159 0.000 0.002 -0.006
H 1.260 0.853 -3.298 -0.008 -0.007 0.014
H 1.823 -0.297 -2.101 0.003 0.002 0.004
H 0.734 -0.841 -3.419 0.001 -0.004 0.003
H 0.921 2.116 -1.007 -2.720 -2.815 0.984
H -0.885 1.674 -0.380 0.090 0.128 -0.036
H 0.096 -0.495 3.289 0.009 -0.001 -0.015
H 0.060 -2.049 2.429 -0.004 0.004 -0.004
H 1.491 -1.002 2.314 0.011 0.004 -0.006
H -1.901 -0.106 0.123 -0.008 0.000 0.004
H -1.994 -1.196 1.524 0.006 0.005 -0.002